## Calculated reaction enthalpies from bond strengths (gas phase, 298.15 K, bond dissociation enthalpies in kJ/mol, from a machine-learned potential, ±2 kJ/mol)

Cc1cccc2ccc(O)cc12 + chlorine (ClCl) → chloromethane (CCl) + Oc1ccc2cccc(Cl)c2c1; broken C-C in Cc1cccc2ccc(O)cc12 433.6, Cl-Cl in chlorine (ClCl) 242.0; formed C-Cl in chloromethane (CCl) 349.7, C-Cl in Oc1ccc2cccc(Cl)c2c1 408.2; ΔH 675.6 - 757.9 = -82.3 kJ/mol